# Bonds broken and formed (computed, isolated molecules, 298.15 K, bond dissociation enthalpies in kJ/mol, ±2 kJ/mol)

O=C(CS)c1cccc(C2CC2)c1 + N -> NCC(=O)c1cccc(C2CC2)c1 + S
Broken: C-S in O=C(CS)c1cccc(C2CC2)c1 284.8, N-H in N 448.6
Formed: C-N in NCC(=O)c1cccc(C2CC2)c1 337.9, S-H in S 380.5
ΔH = 733.4 - 718.4 = 15.0 kJ/mol

O=C(CS)c1cccc(Cl)c1 + N -> NS + CC(=O)c1cccc(Cl)c1
Broken: S-C in O=C(CS)c1cccc(Cl)c1 284.2, N-H in N 448.6
Formed: S-N in NS 278.6, C-H in CC(=O)c1cccc(Cl)c1 404.5
ΔH = 732.8 - 683.1 = 49.7 kJ/mol